Calculated forces (±9 kJ/mol/nm), one bond to hydrogen stretched or pressed. Atoms in the order of the SMILES, hydrogens last

molecule                bond     relaxed length (nm)  length (nm)  force on H, away from its neighbour (kJ/mol/nm)  energy above the relaxed shape (kJ/mol)
CC(=O)CC=C=CCOc1ccccc1  C12–H26  0.1081               0.0951       6465                                             37.0